Computed conformers (gas phase, atoms numbered as in the SMILES, hydrogens last, ±0.1 kcal/mol)

CC(=N)CNC(C)=O:

conformer: shape | ΔE (kcal/mol)
- 1: C1-C2-C4-N5 -180°; C2-C4-N5-C6 -180°; C4-N5-C6-C7 180° | 0.00
- 2: C1-C2-C4-N5 -179°; C2-C4-N5-C6 -175°; C4-N5-C6-C7 178° | 0.04
- 3: C1-C2-C4-N5 178°; C2-C4-N5-C6 98°; C4-N5-C6-C7 179° | 2.42
- 4: C1-C2-C4-N5 178°; C2-C4-N5-C6 100°; C4-N5-C6-C7 178° | 2.43
- 5: C1-C2-C4-N5 64°; C2-C4-N5-C6 -97°; C4-N5-C6-C7 -179° | 2.51

CC(=O)Oc1nc2ccccc2[nH]1:

- 1: C1-C2-O4-C5 -180°; C2-O4-C5-N6 -180°; hydrogen bond N13-H···O3 2.02 Å | 0.00
- 2: C1-C2-O4-C5 -15°; C2-O4-C5-N6 -37° | 3.93

COC(=O)C(F)(F)C[C@@H]1CCCCCN1:

- 1: C1-O2-C3-O4 7°; O2-C3-C5-F6 -45°; C3-C5-C8-C9 49°; C5-C8-C9-C10 58° | 0.00
- 2: C1-O2-C3-O4 -7°; O2-C3-C5-F6 124°; C3-C5-C8-C9 59°; C5-C8-C9-C10 64° | 0.32
- 3: C1-O2-C3-O4 7°; O2-C3-C5-F6 -51°; C3-C5-C8-C9 48°; C5-C8-C9-C10 56° | 0.49
- 4: C1-O2-C3-O4 -6°; O2-C3-C5-F6 123°; C3-C5-C8-C9 59°; C5-C8-C9-C10 60° | 1.33
- 5: C1-O2-C3-O4 1°; O2-C3-C5-F6 170°; C3-C5-C8-C9 -165°; C5-C8-C9-C10 -59° | 1.91